Interaction energies, calculated (isolated molecules, molecules kept rigid in the shapes that they have in contact, zero with the same shapes far apart, from a machine-learned potential, ±0.4 kJ/mol):

CC(=O)[C@@H](O)S and c1cnc[nH]1, C···N:

distance (Å)	energy (kJ/mol)
2.85	-19
3.05	-30
3.25	-32
3.45	-31
3.65	-28
3.95	-23
4.25	-18
4.75	-12
5.25	-8
6.25	-4
7.25	-2
9.25	-1

CP and O=CC=O, P···C:

distance (Å)	energy (kJ/mol)
2.99	-9
3.19	-14
3.39	-15
3.59	-14
3.79	-13
4.09	-10
4.39	-7
4.89	-5
5.39	-3
6.39	-1
7.39	-1
9.39	0

[SH-] and c1ccccc1, S···C:

distance (Å)	energy (kJ/mol)
3.27	-25
3.47	-32
3.67	-34
3.87	-32
4.07	-30
4.37	-26
4.67	-21
5.17	-16
5.67	-11
6.67	-6
7.67	-3
9.67	-2